**Bond strengths of C#CC=C(C)C(C)=O, calculated (isolated molecules, 298.15 K, ±1.9 kJ/mol)**

| bond | radicals formed | bond dissociation enthalpy (kJ/mol) |
| --- | --- | --- |
| C-C | C#CC=C(C)[C]=O + [CH3] | 353 |
| C-H | C#CC=C([CH2])C(C)=O + [H] | 357 |
| C-C | C#CC=[C]C + C[C]=O | 399 |
| C-H | C#CC=C(C)C([CH2])=O + [H] | 405 |
| C-H | C#C[C]=C(C)C(C)=O + [H] | 421 |
| C-C | C#CC=[C]C(C)=O + [CH3] | 439 |
| C-H | [C]#CC=C(C)C(C)=O + [H] | 549 |
| C-C | [C]#C + [CH]=C(C)C(C)=O | 580 |